Geometry (computed, isolated molecules, Å, at the energy minimum)

31
C8H14N8O
H 1.73 1.96 -0.48
H -2.90 -1.99 -0.66
C 1.14 -0.20 1.89
N 2.99 -1.79 2.55
N -0.87 1.15 -2.39
H 0.82 2.34 -2.60
H 1.10 -0.29 -1.41
H -2.70 -0.35 -3.03
N 1.39 -0.46 0.60
C 0.05 2.15 -1.84
H -0.46 -1.73 -1.91
H -0.45 3.11 -1.63
C 2.02 -0.95 2.83
N 1.92 -0.83 4.15
O 0.29 0.55 2.34
C 0.63 0.11 -0.51
C -1.72 0.58 -1.35
N -2.37 -1.75 -1.48
H -2.20 1.36 -0.73
N -1.00 -1.68 -1.06
H -3.77 -0.17 -1.63
H -1.43 1.55 -3.13
H 2.09 -1.16 0.42
H 1.28 -0.27 4.69
N 2.84 -1.62 4.72
C 0.69 1.63 -0.55
N 3.48 -2.19 3.75
C -2.75 -0.39 -1.94
C -0.83 -0.34 -0.49
H -1.20 -0.35 0.54
H 0.17 2.02 0.33
SMILES: O=C(N[C@@H]1CCN[C@H]2CNN[C@H]21)c1nnn[nH]1

41
C12H24N4O
H -1.68 1.01 -0.03
C 1.56 -0.50 -3.03
H -1.42 1.20 3.02
H -3.40 0.32 1.31
N -1.13 0.21 0.21
N 2.90 0.61 -4.73
H -3.52 0.05 3.63
H 1.84 2.89 -2.47
H 0.90 2.11 -3.75
C -1.38 -0.38 1.52
N -0.29 -0.37 3.79
H 0.35 -1.08 3.45
H 3.89 1.79 -3.27
C -1.33 -0.97 4.61
C 2.82 -0.58 -3.88
C 1.76 1.99 -3.09
N 0.34 0.94 -1.42
C 1.56 0.78 -2.20
H -0.49 1.15 -1.96
H 0.69 -0.50 -3.69
H -3.02 -2.25 4.70
C -2.44 -1.77 3.92
H 2.37 0.72 -1.48
H -4.35 -1.36 3.01
H 2.80 -1.46 -4.51
C 3.02 1.82 -3.94
H -0.88 -1.35 1.50
H 1.49 -1.36 -2.37
O 1.03 -0.51 0.19
H 3.69 0.53 -5.36
C -2.89 -0.58 1.66
C -3.37 -0.89 3.08
C -0.73 0.42 2.66
H 3.69 -0.66 -3.21
H -1.80 -0.17 5.18
H -2.01 -2.57 3.31
H 0.14 0.93 2.25
H 3.14 2.67 -4.61
H -3.18 -1.38 0.98
C 0.15 0.16 -0.31
H -0.82 -1.61 5.34
SMILES: O=C(NC1CCNCC1)N[C@@H]1CCCCNC1

27
C8H13N5O
H 3.86 0.55 -1.41
N 2.97 2.06 -0.29
C -3.79 -1.87 0.48
C 1.65 2.60 0.05
H 1.25 3.07 -0.85
N -1.83 -2.72 1.10
H 1.83 -0.93 -1.56
H 2.51 1.36 -2.18
H -4.60 -1.29 0.10
N -0.35 -0.63 -0.01
C 2.86 0.95 -1.23
H 2.32 -0.64 0.11
H 1.03 1.12 1.50
H 0.02 -1.43 0.50
H 3.42 1.73 0.56
N -2.74 -3.55 1.51
N -3.93 -3.04 1.13
O -2.27 0.40 -0.65
C -2.43 -1.67 0.47
H 1.78 3.38 0.79
C 1.91 -0.16 -0.79
C 0.54 0.41 -0.47
H -0.31 1.98 0.73
C -1.69 -0.53 -0.12
C 0.67 1.54 0.55
H 0.10 0.82 -1.38
H -4.77 -3.54 1.36
SMILES: O=C(NC1CCNCC1)c1c[nH]nn1

49
C16H26N2O3S2
N -4.34 -2.10 -3.61
H -1.02 2.31 1.12
H 0.95 -2.99 1.97
H -0.31 4.85 1.87
H -2.22 -0.35 -3.03
S -3.42 -2.15 -1.00
H -0.93 -0.52 -0.81
O 1.38 4.54 0.78
H -4.07 -3.86 -2.56
C 3.16 2.21 2.05
H 2.47 2.83 2.63
H 2.02 3.75 -1.02
H 2.25 0.69 -0.40
H 2.85 -1.67 2.71
C 0.96 -1.38 0.58
C -0.03 2.75 1.25
H -4.70 -1.17 -3.47
C -4.41 -2.84 -2.38
S 3.62 3.14 0.57
H 0.43 2.14 -0.74
H 1.99 -1.49 0.21
C 1.90 0.23 2.96
H 2.48 0.55 3.83
C 1.94 3.46 0.03
C -1.82 -2.12 -1.89
H -1.49 -3.15 -2.04
H 0.89 0.63 3.10
C -2.99 -2.03 -4.14
H -3.02 -1.49 -5.09
N -0.85 -1.50 -1.04
C 0.09 -2.20 -0.36
C 0.97 2.26 0.20
H -0.97 -1.41 -3.71
O 0.56 -0.01 0.53
C 1.85 -1.29 2.95
H -5.43 -2.87 -2.01
C 0.00 4.25 1.02
H 4.06 2.09 2.65
H -2.68 -3.06 -4.38
H 0.31 2.53 2.26
O 0.26 -3.41 -0.47
H 3.39 0.20 1.45
H 1.63 -1.65 3.96
C -1.95 -1.40 -3.22
C 0.84 -1.91 2.00
H -0.60 4.52 0.15
C 1.64 0.92 0.47
H -0.18 -1.69 2.34
C 2.55 0.85 1.72
SMILES: O=C(N[C@@H]1CCNCS1)[C@@H]1CCC[C@@H]2CS[C@@H]3OCC[C@@H]3[C@@H]2O1

49
C16H26N2O3S2
C 1.58 -1.59 0.32
N 0.90 3.86 2.53
C -2.52 -2.52 -1.31
S 2.62 -3.87 -1.00
H 0.75 -0.93 -1.55
H -2.83 2.73 1.57
C -1.24 -2.86 -2.09
C 0.41 3.92 1.16
H -3.50 -0.88 -0.33
C -1.75 2.64 1.62
H 2.64 -0.14 1.52
H -1.36 -3.85 -2.53
H 0.80 4.82 0.70
H -1.39 3.92 -0.04
H -3.38 -2.97 -1.81
C 0.44 -1.54 -0.69
H -0.89 0.69 1.36
C 2.14 -0.18 0.56
H 3.52 -2.47 0.61
C -1.11 3.89 1.02
H 0.58 4.67 3.05
C 3.16 -0.02 -0.59
C 2.83 -2.28 -0.22
H -1.10 -2.17 -2.93
H -1.04 -0.00 -1.84
O 3.40 -1.33 -1.12
H 2.77 0.60 -1.40
N -1.36 1.44 0.88
H 0.89 1.80 2.70
H 0.89 -4.46 -2.45
H 1.47 -2.84 -2.84
C 0.02 -2.91 -1.22
H 4.09 0.41 -0.24
C -1.91 1.15 -0.32
C 0.47 2.67 3.21
H 0.84 2.66 4.24
H 0.84 3.07 0.62
O -2.65 1.90 -0.92
H -1.55 4.76 1.51
C 1.18 -3.50 -2.02
S -1.34 2.45 3.37
C -2.80 -1.02 -1.15
H -0.18 -3.56 -0.37
H 1.37 0.58 0.53
H 1.23 -2.07 1.23
H -2.45 -2.98 -0.33
O -0.64 -0.88 -0.03
C -1.54 -0.21 -0.89
H -3.28 -0.62 -2.04
SMILES: O=C(N[C@@H]1CCNCS1)[C@@H]1CCC[C@H]2CS[C@H]3OCC[C@H]3[C@@H]2O1